## Calculated conformers (isolated molecules, atoms numbered as in the SMILES, hydrogens last, ±0.4 kJ/mol)

### CCOc1ccc2ccncc2c1C(C)(C)C

conformer,shape,ΔE (kJ/mol)
1,C1-C2-O3-C4 177°; C2-O3-C4-C5 -74°; C12-C13-C14-C15 -61°,0.00
2,C1-C2-O3-C4 -176°; C2-O3-C4-C5 -9°; C12-C13-C14-C15 175°,0.64
3,C1-C2-O3-C4 -58°; C2-O3-C4-C5 -55°; C12-C13-C14-C15 -177°,4.08

### CC#CCC(=N)OCC(F)(F)F

conformer,shape,ΔE (kJ/mol)
1,C3-C4-C5-N6 0°; C4-C5-O7-C8 180°; C5-O7-C8-C9 180°; O7-C8-C9-F10 -61°,0.00
2,C3-C4-C5-N6 -1°; C4-C5-O7-C8 -180°; C5-O7-C8-C9 179°; O7-C8-C9-F10 60°,0.02
3,C3-C4-C5-N6 1°; C4-C5-O7-C8 -176°; C5-O7-C8-C9 104°; O7-C8-C9-F10 62°,3.77

### CP(C)C[P@](C/C=N/O)c1cccc(CN[C@H]2CCCN2)c1

conformer,shape,ΔE (kJ/mol)
1,C1-P2-C4-P5 -174°; P2-C4-P5-C6 -67°; C4-P5-C6-C7 -41°; P5-C6-C7-N8 -97°; C7-N8-O9-H34 -168°; hydrogen bond O9-H···N21 1.80 Å,0.00
2,C1-P2-C4-P5 -69°; P2-C4-P5-C6 -64°; C4-P5-C6-C7 -45°; P5-C6-C7-N8 -107°; C7-N8-O9-H34 177°,30.35
3,C1-P2-C4-P5 93°; P2-C4-P5-C6 62°; C4-P5-C6-C7 81°; P5-C6-C7-N8 -107°; C7-N8-O9-H34 178°,30.73
4,C1-P2-C4-P5 -43°; P2-C4-P5-C6 -174°; C4-P5-C6-C7 -67°; P5-C6-C7-N8 97°; C7-N8-O9-H34 -178°,31.49
5,C1-P2-C4-P5 169°; P2-C4-P5-C6 173°; C4-P5-C6-C7 -58°; P5-C6-C7-N8 -107°; C7-N8-O9-H34 177°,32.18